**Computed heats of reaction (isolated molecules, 298.15 K, ±0.03 eV)**

reaction                                                                    reaction enthalpy (eV)  ΔG (eV)
CCC1CCN(CC)C1 + methane, C ⇌ ethane, CC + CCN1CCC(C)C1                      0.122                   0.077
CCC1CCN(CN)C1 + chlorine, ClCl ⇌ CCC1CCN(C(N)Cl)C1 + hydrogen chloride, Cl  -1.699                  -1.692